Geometry, computed (isolated molecules, Å, at the energy minimum)

32
C13H17NO
C 1.226 2.897 -0.205
H 3.316 3.358 1.581
C -0.704 -2.767 2.360
H -0.073 0.421 -3.518
C -0.634 0.427 -0.723
C -1.439 -2.888 -0.311
O 1.598 0.902 1.040
H -0.486 0.801 0.283
H 1.781 3.740 2.347
H 0.553 3.255 -2.136
H -1.722 -2.943 -1.355
C 2.408 2.921 1.996
H 1.570 3.922 -0.227
H 2.668 2.268 2.824
H -2.693 -4.533 0.263
C -1.987 -3.787 0.600
C 0.050 -0.931 -0.874
H 1.115 -0.790 -0.694
N -0.153 1.423 -1.666
H -0.085 -1.303 -1.892
C 1.692 2.121 0.929
C -1.620 -3.728 1.939
H -1.708 0.312 -0.895
C 0.550 2.521 -1.336
C -0.520 -1.925 0.100
H -2.040 -4.426 2.649
H -0.411 -2.720 3.399
H -1.664 1.043 -3.059
C -0.158 -1.871 1.449
C -0.593 1.250 -3.035
H -0.395 2.154 -3.604
H 0.556 -1.124 1.771

Structure: CC(=O)/C=C\N(C)CCc1ccccc1

26
C8H14N2O2
H 1.038 -3.064 3.053
H 2.640 -1.066 -0.777
H -3.927 1.819 -1.048
H 1.731 -1.631 3.797
H 2.488 -1.945 1.308
H 0.403 2.215 -0.546
H -1.494 0.199 0.339
C -3.317 0.967 -1.343
H 2.240 -0.019 -2.550
C 0.597 -1.239 2.014
O -0.496 -0.699 1.843
C 0.251 1.223 -0.125
H 1.495 1.592 -2.423
H 0.479 1.221 0.934
H -3.589 0.698 -2.359
C 1.365 0.532 -2.216
C -1.870 1.390 -1.323
H -0.019 -1.939 3.936
C 1.689 -1.258 1.062
N 1.185 0.329 -0.787
N -1.130 0.880 -0.307
H -3.522 0.137 -0.672
H 0.492 0.190 -2.772
C 1.830 -0.674 -0.171
O -1.408 2.157 -2.154
C 0.848 -2.016 3.287

Structure: CC(=O)/C=C\N(C)CNC(C)=O

20
C6H11NO2
H 0.775 2.718 -2.721
C -1.624 -0.228 0.724
C 1.036 -0.131 -0.863
H -0.372 -1.044 3.059
H 0.530 -2.334 2.251
C -0.371 -1.729 2.212
H -1.242 -2.380 2.288
H -1.693 -0.051 -0.347
H 2.265 1.810 -2.378
C 0.543 1.169 -1.270
H 1.384 -1.735 0.414
H 1.010 1.072 -3.362
H 1.915 -0.466 -1.395
N -0.413 -0.991 0.963
O -1.691 0.956 1.453
C 0.678 -0.945 0.179
H -2.455 -0.854 1.047
H -1.167 1.581 0.928
C 1.186 1.735 -2.515
O -0.292 1.844 -0.667

Structure: CC(=O)/C=C\N(C)CO

25
C8H13NO3
H 1.832 -1.594 -1.551
C -2.003 0.094 -1.448
O -1.122 0.790 -1.934
H -3.389 0.651 -2.975
H 1.939 2.895 1.050
H 1.903 2.945 2.824
C -3.370 0.025 -2.089
N 0.565 -1.069 -0.009
H 0.988 -0.045 -1.820
C -0.711 -0.988 0.456
C 0.898 -1.051 -1.420
C 2.246 2.385 1.962
H -4.130 0.363 -1.384
H 0.110 -1.562 -1.970
C 1.628 1.022 1.973
C -1.852 -0.650 -0.198
H -0.798 -1.290 1.493
H 3.330 2.309 1.954
O 0.699 0.678 2.657
O 2.245 0.204 1.090
H 1.284 -1.444 1.888
H 2.447 -1.711 0.547
C 1.638 -1.093 0.923
H -2.768 -0.859 0.337
H -3.609 -1.005 -2.354

Structure: CC(=O)/C=C\N(C)COC(C)=O

25
C7H13NO3S
S -1.732 0.925 -1.308
H 0.290 0.311 -2.335
H -3.001 0.229 1.391
C -0.645 -0.200 -2.125
C -0.854 1.352 0.207
H 3.042 -1.846 -1.074
O -1.809 2.130 -2.079
H 0.174 1.576 -0.075
H -1.365 2.250 0.554
H -1.155 -0.482 -3.044
H -0.351 -1.394 2.087
C -0.001 -0.659 1.373
H 3.972 -0.328 -1.095
O 1.949 0.948 -0.433
C 2.114 -0.206 -0.048
C 1.230 -0.938 0.842
H -2.087 -0.515 2.717
H -0.491 -1.068 -1.488
N -0.911 0.325 1.207
H 3.895 -1.333 0.373
O -2.931 0.212 -0.962
C 3.339 -0.973 -0.493
H 1.628 -1.882 1.188
H -2.179 1.246 2.595
C -2.122 0.320 2.023

Structure: CC(=O)/C=C\N(C)CS(C)(=O)=O